# Calculated bond dissociation enthalpies of C=CCCOC(=N)CN(C)C (isolated molecules, 298.15 K, ±2 kJ/mol)

bond	radicals formed	bond dissociation enthalpy (kJ/mol)
C-N	[CH2]C(=N)OCCC=C + C[N]C	311
C-C	allyl radical ([CH2]C=C) + [CH2]OC(=N)CN(C)C	312
C-N	C=CCCOC(=N)C[N]C + methyl radical ([CH3])	328
C-O	[CH2]CC=C + CN(C)CC(=N)[O]	349
C-H	C=C[CH]COC(=N)CN(C)C + hydrogen atom ([H])	359
C-C	C=CCCO[C]=N + [CH2]N(C)C	364
C-H	C=CCCOC(=N)[CH]N(C)C + hydrogen atom ([H])	367
C-H	[CH2]N(C)CC(=N)OCCC=C + hydrogen atom ([H])	389
C-H	C=CC[CH]OC(=N)CN(C)C + hydrogen atom ([H])	410
C-O	C=CCC[O] + CN(C)C[C]=N	414
N-H	C=CCCOC(=[N])CN(C)C + hydrogen atom ([H])	417
C-C	vinyl radical ([CH]=C) + [CH2]COC(=N)CN(C)C	422
C-H	C=[C]CCOC(=N)CN(C)C + hydrogen atom ([H])	452
C-H	[CH]=CCCOC(=N)CN(C)C + hydrogen atom ([H])	466